**Reaction energies (calculated, gas phase, 298.15 K, from a machine-learned potential, ±0.04 eV)**

reaction	type	heat of reaction (eV)
NC(F)C(=O)OCc1ccccc1 + O[N+](=O)[O-] -> NC(F)C(=O)OCc1ccccc1[N+](=O)[O-] + O	nitration of the aromatic ring with nitric acid	-1.215
NC(F)C(=O)OCc1ccccc1 + O -> NC(F)C(=O)O + OCc1ccccc1	hydrolysis of the C(=O)-O bond	0.211